## Calculated electron affinities of radicals (isolated molecules, 298.15 K, ±0.6 kcal/mol)

radical: anion, electron affinity (kcal/mol)
- C=CC=CC1(CC)CC[N]COC1: C=CC=CC1(CC)CC[N-]COC1, 32.5